A distorted molecule, computed positions (Å) and forces (kcal/mol/Å, ±0.2). Atoms in the order of the SMILES, hydrogens last

O=C(O)[C@H](O)CO:

Energy above the relaxed shape: 11.6 kcal/mol

atom x y z Fx Fy Fz
O1 -1.012 0.578 -1.942 0.6 0.0 -0.3
C2 -0.090 0.076 -1.351 -1.2 -0.1 -0.6
O3 1.154 -0.005 -1.837 0.3 -0.1 0.2
C4 -0.213 -0.503 0.035 0.3 0.4 -1.2
O5 -1.562 -0.488 0.437 0.0 0.8 -2.2
C6 0.615 0.304 1.031 -26.3 -6.5 18.6
O7 0.289 -0.185 2.349 225.6 12.1 -42.0
H8 1.144 0.403 -2.712 0.0 0.1 0.0
H9 0.149 -1.534 0.024 -0.1 0.5 0.1
H10 -2.048 -0.001 -0.241 0.5 -0.6 0.4
H11 1.676 0.200 0.812 -0.6 -3.8 10.0
H12 0.337 1.360 0.950 1.3 -0.5 0.0
H13 -0.550 -0.211 2.462 -200.3 -2.3 16.8